Reaction energies (computed, isolated molecules, 298.15 K, ±0.5 to 1 kcal/mol)

| reaction | type | heat of reaction (kcal/mol) |
| --- | --- | --- |
| C=CC1CC(F)(Cl)C(=O)O1 + hydrogen chloride (Cl) → C=CC1CC(F)C(=O)O1 + chlorine (ClCl) | reverse of the chlorination of a saturated carbon | 29.4 |
| CCC1CC(F)C(=O)O1 → C=CC1CC(F)C(=O)O1 + hydrogen ([H][H]) | reverse of the hydrogenation of the C=C bond | 32.0 |
| CC(Cl)C1CC(F)C(=O)O1 → C=CC1CC(F)C(=O)O1 + hydrogen chloride (Cl) | reverse of the addition of hydrogen chloride to the C=C bond | 18.1 |
| CC(Br)C1CC(F)C(=O)O1 → C=CC1CC(F)C(=O)O1 + hydrogen bromide (Br) | reverse of the addition of hydrogen bromide to the C=C bond | 19.9 |
| ethylene (C=C) + CC1CC(F)C(=O)O1 → C=CC1CC(F)C(=O)O1 + methane (C) | reverse of the exchange of groups with methane | -3.3 |
| O=C1OC(CCO)CC1F → C=CC1CC(F)C(=O)O1 + water (O) | reverse of the addition of water to the C=C bond | 10.5 |
| O=C1OC(C2CC=CCC2)CC1F → C=CC1CC(F)C(=O)O1 + 1,3-butadiene (C=CC=C) | reverse of the Diels-Alder reaction with 1,3-butadiene | 41.5 |
| O=C1OC(CCBr)CC1F → C=CC1CC(F)C(=O)O1 + hydrogen bromide (Br) | reverse of the addition of hydrogen bromide to the C=C bond | 17.6 |
| NC(=O)N1CCC(S(=O)(=O)CCl)CC1 + hydrogen chloride (Cl) → CS(=O)(=O)C1CCN(C(N)=O)CC1 + chlorine (ClCl) | reverse of the chlorination of a saturated carbon | 23.1 |
| CS(=O)(=O)C1CCN(C(N)=O)C(Cl)C1 + hydrogen chloride (Cl) → CS(=O)(=O)C1CCN(C(N)=O)CC1 + chlorine (ClCl) | reverse of the chlorination of a saturated carbon | 33.7 |
| CS(=O)(=O)C1CCN(C(=O)O)CC1 + ammonia (N) → CS(=O)(=O)C1CCN(C(N)=O)CC1 + water (O) | reverse of the hydrolysis of the C(=O)-N bond | 1.3 |
| phosphoric acid (O=P(O)(O)O) + OCS → O=P(O)(O)OCS + water (O) | reverse of the hydrolysis of the phosphate | -1.3 |
| O=P(O)(O)OC(S)Cl + hydrogen chloride (Cl) → O=P(O)(O)OCS + chlorine (ClCl) | reverse of the chlorination of a saturated carbon | 26.6 |
| O=C(O)C(NC(Br)CBr)c1ccc([N+](=O)[O-])cc1 → C=CNC(C(=O)O)c1ccc([N+](=O)[O-])cc1 + bromine (BrBr) | reverse of the addition of bromine to the C=C bond | 24.2 |
| O=C(O)C(NCCCl)c1ccc([N+](=O)[O-])cc1 → C=CNC(C(=O)O)c1ccc([N+](=O)[O-])cc1 + hydrogen chloride (Cl) | reverse of the addition of hydrogen chloride to the C=C bond | 7.8 |
| CC(Cl)NC(C(=O)O)c1ccc([N+](=O)[O-])cc1 → C=CNC(C(=O)O)c1ccc([N+](=O)[O-])cc1 + hydrogen chloride (Cl) | reverse of the addition of hydrogen chloride to the C=C bond | 15.0 |
| C=CNC(C)c1ccc([N+](=O)[O-])cc1 + formic acid (O=CO) → C=CNC(C(=O)O)c1ccc([N+](=O)[O-])cc1 + methane (C) | reverse of the exchange of groups with methane | -7.2 |
| C=CNC(C(=O)O)c1ccc([N+](=O)[O-])cc1Cl + hydrogen chloride (Cl) → C=CNC(C(=O)O)c1ccc([N+](=O)[O-])cc1 + chlorine (ClCl) | reverse of the chlorination of the aromatic ring | 27.6 |
| CC(O)NC(C(=O)O)c1ccc([N+](=O)[O-])cc1 → C=CNC(C(=O)O)c1ccc([N+](=O)[O-])cc1 + water (O) | reverse of the addition of water to the C=C bond | 11.1 |
| O=C(O)C(NCCBr)c1ccc([N+](=O)[O-])cc1 → C=CNC(C(=O)O)c1ccc([N+](=O)[O-])cc1 + hydrogen bromide (Br) | reverse of the addition of hydrogen bromide to the C=C bond | 10.1 |
| O=C(O)C(NC1CC=CCC1)c1ccc([N+](=O)[O-])cc1 → C=CNC(C(=O)O)c1ccc([N+](=O)[O-])cc1 + 1,3-butadiene (C=CC=C) | reverse of the Diels-Alder reaction with 1,3-butadiene | 34.6 |
| CCCOC(=O)OCc1ccnc([N+](=O)[O-])c1 + water (O) → CCCOC(=O)OCc1ccncc1 + nitric acid (O[N+](=O)[O-]) | reverse of the nitration of the aromatic ring with nitric acid | 28.5 |
| CCCOC(=O)OCc1ccncc1[N+](=O)[O-] + water (O) → CCCOC(=O)OCc1ccncc1 + nitric acid (O[N+](=O)[O-]) | reverse of the nitration of the aromatic ring with nitric acid | 27.2 |
| CCCOC(=O)OCc1ccnc(Cl)c1 + hydrogen chloride (Cl) → CCCOC(=O)OCc1ccncc1 + chlorine (ClCl) | reverse of the chlorination of the aromatic ring | 30.7 |
| 1-propanol (CCCO) + O=C(O)OCc1ccncc1 → CCCOC(=O)OCc1ccncc1 + water (O) | reverse of the hydrolysis of the C(=O)-O bond | -5.0 |
| CCCOC(=O)O + OCc1ccncc1 → CCCOC(=O)OCc1ccncc1 + water (O) | reverse of the hydrolysis of the C(=O)-O bond | -3.5 |
| O=C(OCCCCl)OCc1ccncc1 + hydrogen chloride (Cl) → CCCOC(=O)OCc1ccncc1 + chlorine (ClCl) | reverse of the chlorination of a saturated carbon | 28.7 |
| propane (CCC) + COC(=O)OCc1ccncc1 → CCCOC(=O)OCc1ccncc1 + methane (C) | reverse of the exchange of groups with methane | -5.8 |
| CCCOC(=O)OCc1ccncc1Cl + hydrogen chloride (Cl) → CCCOC(=O)OCc1ccncc1 + chlorine (ClCl) | reverse of the chlorination of the aromatic ring | 29.0 |
| CCCCC(F)Cl + hydrogen chloride (Cl) → CCCCCF + chlorine (ClCl) | reverse of the chlorination of a saturated carbon | 31.7 |
| FCCCCCCl + hydrogen chloride (Cl) → CCCCCF + chlorine (ClCl) | reverse of the chlorination of a saturated carbon | 28.8 |
| butane (CCCC) + CCF → CCCCCF + methane (C) | reverse of the exchange of groups with methane | -2.5 |